## Calculated heats of reaction (gas phase, 298.15 K, ±0.03 eV)

| reaction | heat of reaction (eV) |
| --- | --- |
| CCc1ccnc(CO)c1 + ClCl → CC(Cl)c1ccnc(CO)c1 + Cl | -1.261 |
| CCc1ccnc(CO)c1 + O[N+](=O)[O-] → CCc1ccnc(CO)c1[N+](=O)[O-] + O | -1.096 |
| CCc1ccnc(CO)c1 → CCc1ccnc(C=O)c1 + [H][H] | 0.754 |
| CCc1ccnc(CO)c1 + O[N+](=O)[O-] → CCc1cc(CO)ncc1[N+](=O)[O-] + O | -1.134 |
| CCc1ccnc(N(C)C)c1 + ClCl → CN(C)c1cc(CCCl)ccn1 + Cl | -1.243 |
| CCc1ccnc(N(C)C)c1 + O[N+](=O)[O-] → CCc1ccnc(N(C)C)c1[N+](=O)[O-] + O | -1.029 |
| CCc1ccnc(N(C)C)c1 + O[N+](=O)[O-] → CCc1cc(N(C)C)ncc1[N+](=O)[O-] + O | -1.276 |
| CCc1ccnc(N(C)C)c1 + ClCl → CCc1ccnc(N(C)CCl)c1 + Cl | -1.445 |
| CCc1ccnc(OC(C)=O)c1 + O → CC(=O)O + CCc1ccnc(O)c1 | -0.310 |
| CCc1ccnc(OC(C)=O)c1 + ClCl → CCc1ccnc(OC(=O)CCl)c1 + Cl | -0.990 |
| CCc1ccnc(OC(C)=O)c1 + C → CC + CC(=O)Oc1cc(C)ccn1 | 0.116 |
| CCc1ccnc(OC(C)=O)c1 + O[N+](=O)[O-] → CCc1cc(OC(C)=O)nc([N+](=O)[O-])c1 + O | -1.229 |
| CCc1ccnc(S)c1 + C → CC + Cc1ccnc(S)c1 | 0.112 |
| CCc1ccnc(S)c1 + ClCl → CCc1cc(S)ncc1Cl + Cl | -1.248 |
| CCc1ccnc(S)c1 + ClCl → CCc1cc(S)nc(Cl)c1 + Cl | -1.332 |
| CCc1ccnc(S)c1 + ClCl → CC(Cl)c1ccnc(S)c1 + Cl | -1.263 |
| CCc1ccnc(SC)c1 + ClCl → CSc1cc(C(C)Cl)ccn1 + Cl | -1.272 |
| CCc1ccnc(SC)c1 + C → CC + CSc1cc(C)ccn1 | 0.111 |
| CCc1ccnc(SC)c1 + ClCl → CCc1ccnc(SC)c1Cl + Cl | -1.262 |
| CCc1ccnc(SC)c1 + O[N+](=O)[O-] → CCc1cc(SC)ncc1[N+](=O)[O-] + O | -1.184 |
| CCc1ccnc([N+](=O)[O-])c1 + ClCl → CC(Cl)c1ccnc([N+](=O)[O-])c1 + Cl | -1.234 |
| CCc1ccnc([N+](=O)[O-])c1 + ClCl → O=[N+]([O-])c1cc(CCCl)ccn1 + Cl | -1.203 |
| CCc1ccnc([N+](=O)[O-])c1 + 3 [H][H] → CCc1ccnc(N)c1 + 2 O | -5.071 |
| CCc1ccnc([N+](=O)[O-])c1 + O[N+](=O)[O-] → CCc1cc([N+](=O)[O-])nc([N+](=O)[O-])c1 + O | -1.130 |
| CN(C)c1cc(C(=O)O)ccn1 + O[N+](=O)[O-] → CN(C)c1cc(C(=O)O)c([N+](=O)[O-])cn1 + O | -1.047 |
| CN(C)c1cc(C(=O)O)ccn1 + ClCl → CN(CCl)c1cc(C(=O)O)ccn1 + Cl | -1.418 |
| CN(C)c1cc(C(=O)O)ccn1 + O[N+](=O)[O-] → CN(C)c1nccc(C(=O)O)c1[N+](=O)[O-] + O | -0.769 |
| CN(C)c1cc(C(=O)O)ccn1 + ClCl → CN(C)c1cc(C(=O)O)cc(Cl)n1 + Cl | -1.348 |
| CN(C)c1cc(C(C)(C)C)ccn1 + C → CC(C)C + Cc1ccnc(N(C)C)c1 | 0.138 |
| CN(C)c1cc(C(C)(C)C)ccn1 + ClCl → CN(C)c1cc(C(C)(C)CCl)ccn1 + Cl | -1.231 |
| CN(C)c1cc(C(C)(C)C)ccn1 + O[N+](=O)[O-] → CN(C)c1nccc(C(C)(C)C)c1[N+](=O)[O-] + O | -0.801 |
| CN(C)c1cc(C(C)(C)C)ccn1 + ClCl → CN(C)c1nccc(C(C)(C)C)c1Cl + Cl | -0.921 |